# Proton affinities, calculated (gas phase, 298.15 K, ±2 kJ/mol)

## C=CN1CCC(C(N)=O)C1

ion formed,atom,proton affinity (kJ/mol)
C=C[NH+]1CCC(C(N)=O)C1,N,965.5

## C#CN1CC(OC)CC1=O

ion formed,atom,proton affinity (kJ/mol)
C#CN1CC(OC)CC1=[OH+],O,882.6
C#CN1CC([OH+]C)CC1=O,O,778.8

## NC(=O)c1cc(N)on1

ion formed,atom,proton affinity (kJ/mol)
NC(=O)c1cc(N)o[nH+]1,N,883.0
NC(=[OH+])c1cc(N)on1,O,877.5
NC(=O)c1cc([NH3+])on1,N,791.3

## N#CCCC(CN)c1ccc(Cl)cc1

ion formed,atom,proton affinity (kJ/mol)
N#CCCC(C[NH3+])c1ccc(Cl)cc1,N,932.5
[NH+]#CCCC(CN)c1ccc(Cl)cc1,N,813.0

## CNC(C)(COc1ccc(F)cn1)NS(=O)(=O)c1nnno1

ion formed,atom,proton affinity (kJ/mol)
C[NH2+]C(C)(COc1ccc(F)cn1)NS(=O)(=O)c1nnno1,N,962.4
CNC(C)(COc1ccc(F)c[nH+]1)NS(=O)(=O)c1nnno1,N,917.7
CNC(C)(COc1ccc(F)cn1)NS(=O)(=O)c1n[nH+]no1,N,779.6
CNC(C)(COc1ccc(F)cn1)NS(=O)(=O)c1nn[nH+]o1,N,738.4

## c1nncc2c1CN2

ion formed,atom,proton affinity (kJ/mol)
c1[nH+]ncc2c1CN2,N,970.6
c1n[nH+]cc2c1CN2,N,949.9
c1nncc2c1C[NH2+]2,N,848.6

## COC(=O)CC#CC[N+](=O)[O-]

ion formed,atom,proton affinity (kJ/mol)
COC(=[OH+])CC#CC[N+](=O)[O-],O,859.8
C[OH+]C(=O)CC#CC[N+](=O)[O-],O,794.1

## CC(=O)OCCCCOO

ion formed,atom,proton affinity (kJ/mol)
CC(=[OH+])OCCCCOO,O,876.3
CC(=O)[OH+]CCCCOO,O,807.4

## OCc1ccc(COC2CCCCCSC2)c(F)c1

ion formed,atom,proton affinity (kJ/mol)
OCc1ccc(COC2CCCCC[SH+]C2)c(F)c1,S,892.7
OCc1ccc(C[OH+]C2CCCCCSC2)c(F)c1,O,887.0

## COC(=O)c1cc2ccc(C(C)C)cc2o1

ion formed,atom,proton affinity (kJ/mol)
COC(=[OH+])c1cc2ccc(C(C)C)cc2o1,O,876.3
C[OH+]C(=O)c1cc2ccc(C(C)C)cc2o1,O,784.6

## Cc1cnccc1CO

ion formed,atom,proton affinity (kJ/mol)
Cc1c[nH+]ccc1CO,N,963.7
Cc1cnccc1C[OH2+],O,771.5

## SN1CCC(C2CC2)C1

ion formed,atom,proton affinity (kJ/mol)
S[NH+]1CCC(C2CC2)C1,N,915.6
[SH2+]N1CCC(C2CC2)C1,S,808.9